Calculated positions (Å) and forces (kJ/mol/Å, ±0.9), a distorted molecule. Atoms in the order of the SMILES, hydrogens last

# O=C1C[C@H](C(=O)O)N1

Energy above the relaxed shape: 135.6 kJ/mol

{"atoms": ["O", "C", "C", "C", "C", "O", "O", "N", "H", "H", "H", "H", "H"],
 "positions": [[1.328, -0.857, -2.495], [0.993, -0.322, -1.46], [1.244, -0.394, -0.016], [-0.033, 0.573, 0.156], [-1.232, -0.071, 0.857], [-2.08, -0.583, 0.205], [-0.99, 0.013, 2.154], [-0.151, 0.643, -1.363], [1.128, -1.377, 0.488], [2.164, 0.069, 0.317], [0.18, 1.54, 0.544], [-1.791, -0.478, 2.53], [-0.842, 0.825, -1.872]],
 "forces": [[62.4, 25.9, 156.5], [-348.0, 90.5, -400.2], [-104.7, 64.2, 185.2], [-14.1, -52.7, -196.0], [340.4, 132.9, -233.7], [-162.9, -74.1, 84.6], [-300.0, -164.6, 138.8], [1019.8, -372.8, 777.4], [6.0, 54.5, -66.3], [16.7, 2.3, -3.4], [26.7, 57.3, 61.6], [145.5, 86.1, 5.7], [-687.9, 150.4, -510.1]]}